**Geometry of CC(=O)/N=C/C=C\c1cccs1, C9H9NOS, calculated (isolated molecules, Å, at the energy minimum)**

21
CC(=O)/N=C/C=C\c1cccs1
C -0.114 0.542 -1.097
H -0.102 2.312 1.848
H 1.178 -2.964 3.208
S 0.575 -1.357 1.487
C 0.957 -1.922 3.055
H -2.234 -0.315 -3.868
H -1.180 0.619 -4.910
C 0.372 0.265 2.042
C -0.197 -0.239 -3.242
C -0.218 1.563 -0.079
H 0.219 -0.462 -0.833
H 0.522 1.257 3.951
H 1.147 -1.062 5.026
C -1.242 -0.292 -4.316
H -0.498 2.541 -0.445
N -0.399 0.819 -2.317
C 0.934 -0.916 3.980
C 0.598 0.331 3.400
H -1.084 -1.161 -4.945
O 0.758 -0.979 -3.191
C 0.007 1.418 1.245

Rotational constants (GHz): 2.084, 0.369, 0.323